Geometry, computed (gas phase, Å, at the energy minimum)

37
C12H18N4O2S
H 1.8305 -3.0803 0.1928
H -1.1365 0.8252 -0.3636
S 1.0481 -2.4193 2.3850
C -2.1022 -0.1398 3.7910
O 2.4943 1.9563 -5.1852
C 0.8931 -0.3206 -3.3347
H -3.8029 0.7950 2.9055
C -0.2159 -0.5098 1.0161
H 0.5431 0.2350 1.2821
C 1.5832 -2.1354 0.6700
N 0.4277 -1.0646 -2.2309
H -1.5039 1.7722 1.9686
C -2.9266 0.2448 2.5594
C -0.4523 -1.3787 2.2509
H 0.0090 0.2863 3.4927
H 2.4562 -1.4851 0.6531
H -0.3284 -2.1780 -0.3581
H 4.0446 2.1518 -3.8190
N 0.9091 -0.6757 -1.1490
C 3.2977 2.7683 -4.3110
N 1.7633 0.7405 -3.3095
O 1.0768 0.2470 -5.3664
C -2.1934 1.0659 1.4967
H -2.9224 1.6676 0.9522
H -0.3221 -1.1709 4.3882
N 0.4445 -0.6697 -4.5103
H 3.7632 3.5032 -4.9554
H -3.3143 -0.6584 2.0810
H -2.1432 -0.5399 0.0753
C 0.4090 -1.4464 -0.0161
C 1.8178 1.0210 -4.5729
C -1.4485 0.2042 0.4791
H -2.6300 -0.9404 4.3129
C -0.6558 -0.5793 3.5345
H -1.3042 -2.0418 2.0793
H -2.0759 0.7054 4.4814
H 2.6675 3.2446 -3.5657

Structure: COc1nc(/N=N/[C@H]2CS[C@H]3CCCCC[C@H]23)no1

37
C12H18N4O2S
O 3.7317 -1.2774 3.9310
H -0.4968 2.8322 -1.1891
H -0.8521 -2.0980 -2.6566
S -2.6601 -2.1382 -1.0776
N 1.4444 -1.8233 1.3912
C 2.9422 -0.2065 4.0193
C -0.8774 0.7716 -0.7208
C -1.1593 0.6170 -3.8115
C -1.7115 -1.9428 0.4578
N 3.2158 -2.0353 2.8663
H 0.1792 -2.5454 -0.3799
H 2.7634 2.3709 5.8679
O 3.2570 0.6392 4.9645
H -2.1050 -1.1202 1.0529
H -0.5970 2.6850 -3.6374
N 1.9748 -0.1527 3.1594
C -1.0944 1.9274 -3.0281
C 2.1980 -1.3191 2.4714
C -0.2965 -1.6331 -0.0121
H -1.7520 -2.8604 1.0396
H 1.3661 1.4517 5.2346
C -2.0823 -0.4151 -3.1580
H -1.9664 0.8042 -0.6264
H -2.5241 -1.0603 -3.9189
H -0.1563 0.2021 -3.9478
H 2.4203 2.3374 4.1129
H -2.1197 2.2778 -2.8772
H -2.9146 0.1057 -2.6808
C -0.3894 1.8611 -1.6766
H 0.6836 1.7174 -1.8365
C -1.3974 -1.3123 -2.1307
C 2.3840 1.7795 5.0443
N 0.4783 -1.0920 1.0990
H -0.4697 0.9733 0.2698
H 0.5478 -0.5350 -1.6446
C -0.4288 -0.6250 -1.1600
H -1.5357 0.8384 -4.8113

Structure: COc1nc(/N=N/[C@H]2CS[C@H]3CCCCC[C@@H]23)no1

21
C7H9F3O2
F -1.1712 2.8983 -0.2939
H 2.0975 -1.2013 1.6292
C 0.7600 -2.2079 0.2769
C -0.3054 0.3051 -0.2940
O -0.2613 1.1893 -1.4131
H -1.3978 -1.0424 -1.6478
O -0.6134 -2.1746 -0.0858
C -1.0232 -0.9617 -0.6363
H -1.7308 -0.2095 1.3149
F 0.9426 2.9036 -0.6439
H 0.9163 -3.1864 0.7235
H 1.7913 0.3818 -0.1419
F -0.4125 3.1477 -2.2954
H 0.4031 -1.1592 2.0980
C 1.0828 -1.0897 1.2472
H -2.4889 0.6364 -0.1244
C 0.9490 0.2573 0.5408
H 1.3880 -2.1267 -0.6177
C -0.2294 2.5052 -1.1544
C -1.6735 0.0505 0.2681
H 0.9770 1.0841 1.2501

Structure: FC(F)(F)O[C@]12CCCO[C@H]1C2

31
C15H14O2
H 0.8951 -6.4599 1.5786
C -0.8967 -1.4118 -0.4184
C -1.0200 0.0310 -0.6236
C -0.5617 2.3383 -0.0072
C -1.8797 1.8544 -1.9695
C -0.4899 -5.5259 0.1909
H 2.2916 4.7494 -0.3159
H 0.1203 0.6479 1.0999
H -2.2147 -0.2223 -2.3882
C 2.3214 3.6589 -0.3322
H -1.5152 -2.0356 -1.0528
C 0.8151 -4.2134 1.4213
O 2.1962 2.5490 1.7744
H -0.2196 3.1591 1.9542
C -1.2830 2.7768 -1.1175
H -0.1453 4.3376 0.6284
C 1.6121 3.1268 0.8847
H 0.5815 -1.4391 1.0966
C 0.4777 -5.5723 1.1388
H -1.0505 -6.2806 -0.3282
O -0.7813 -4.2402 -0.1390
H -2.4452 2.1967 -2.8247
H -1.3843 3.8374 -1.3070
C 0.0242 -3.4420 0.6199
H 3.3532 3.3232 -0.3393
C 0.1062 3.3195 0.9279
C -0.0760 -2.0153 0.4586
H 1.5465 -3.8484 2.1203
H 1.8096 3.3333 -1.2378
C -1.7512 0.4946 -1.7232
C -0.4366 0.9730 0.2300

Structure: CC(=O)Cc1cccc(/C=C/c2ccco2)c1

31
C15H14O2
C 1.7180 2.4860 -0.5788
H -1.2165 -0.6878 4.8514
C -0.9349 -1.1823 -1.2793
C -1.3864 -1.3480 1.7403
H -3.2216 -2.2386 1.1015
H 1.0248 2.6862 -2.5759
O 2.8814 2.6292 -0.8817
H -1.4091 0.8007 -0.6235
H 1.7572 -1.9892 -3.1798
H -0.2678 2.7773 -1.3582
C -0.7098 0.1931 -1.1852
H 0.6392 1.5948 1.0464
C 1.0648 -1.3769 -2.6194
H 0.6337 -1.0809 0.9673
H 2.1560 0.4421 -2.9633
O -1.9320 -1.2230 2.9894
C 0.2333 -0.7141 3.1507
H 0.6168 3.3502 1.0252
C 1.2489 2.4780 0.8514
H -0.2126 -3.0269 -2.1034
C -0.0447 -1.9618 -2.0165
C -2.3041 -1.8099 0.7190
C 1.2878 -0.0111 -2.5034
H -2.8537 -2.2470 -1.2412
H 1.1827 -0.4287 3.5674
C 0.6527 2.2674 -1.6431
C 0.3917 0.7882 -1.7917
C -2.1037 -1.7883 -0.6082
C -0.0544 -1.0487 1.7931
C -0.9376 -0.8341 3.8248
H 2.1001 2.5043 1.5245

Structure: CC(=O)Cc1cccc(/C=C\c2ccco2)c1

20
C7H9BO2S
C 1.1149 -0.2146 -0.6952
C -0.0461 -1.1269 -1.0162
C -1.9794 -0.6437 1.3205
B -1.1101 0.0155 -1.0131
H -0.1520 -1.8864 -0.2439
H 0.8350 0.2045 1.4027
H -2.7074 -2.2762 1.8558
H 0.1067 -1.6042 -1.9812
H -3.0596 0.4427 -0.1569
C -2.0389 0.3589 0.2216
C 2.5306 1.2558 0.4250
O -1.2282 -0.6226 2.2642
O -2.8468 -1.6616 1.1241
S 2.2035 0.3100 -1.9216
C 3.0637 1.3101 -0.8311
H 3.9167 1.8738 -1.1688
H -1.1819 0.7304 -1.9636
C 1.4057 0.3900 0.5036
H -1.7528 1.3363 0.6114
H 2.9264 1.8084 1.2627

Structure: O=C(O)CBCc1cccs1